Bond dissociation enthalpies (computed, gas phase, 298.15 K, ±2 kJ/mol)

**CC(=O)CC1C=COC1**

| bond | radicals formed | bond dissociation enthalpy (kJ/mol) |
| --- | --- | --- |
| C-H | CC(=O)CC1[C]=COC1 + [H] | 496 |
| C-H | CC(=O)CC1C=[C]OC1 + [H] | 485 |
| C-H | [CH2]C(=O)CC1C=COC1 + [H] | 403 |
| C-H | CC(=O)CC1[CH]OC=C1 + [H] | 396 |
| C-H | CC(=O)[CH]C1C=COC1 + [H] | 389 |
| C-C | C[C]=O + [CH2]C1C=COC1 | 354 |
| C-C | [CH3] + O=[C]CC1C=COC1 | 354 |
| C-H | CC(=O)C[C]1C=COC1 + [H] | 344 |
| C-C | [CH2]C(C)=O + [CH]1C=COC1 | 282 |

**CC(=O)NC1C=COC1**

| bond | radicals formed | bond dissociation enthalpy (kJ/mol) |
| --- | --- | --- |
| C-H | CC(=O)NC1[C]=COC1 + [H] | 499 |
| C-H | CC(=O)NC1C=[C]OC1 + [H] | 485 |
| N-H | CC(=O)[N]C1C=COC1 + [H] | 453 |
| C-H | [CH2]C(=O)NC1C=COC1 + [H] | 412 |
| C-N | C[C]=O + [NH]C1C=COC1 | 408 |
| C-H | CC(=O)NC1[CH]OC=C1 + [H] | 401 |
| C-C | [CH3] + O=[C]NC1C=COC1 | 370 |
| C-H | CC(=O)N[C]1C=COC1 + [H] | 344 |
| C-N | CC([NH])=O + [CH]1C=COC1 | 336 |

**CC(=O)OC1C=COC1**

| bond | radicals formed | bond dissociation enthalpy (kJ/mol) |
| --- | --- | --- |
| C-H | CC(=O)OC1[C]=COC1 + [H] | 501 |
| C-H | CC(=O)OC1C=[C]OC1 + [H] | 487 |
| C-O | C[C]=O + [O]C1C=COC1 | 421 |
| C-H | [CH2]C(=O)OC1C=COC1 + [H] | 412 |
| C-H | CC(=O)OC1[CH]OC=C1 + [H] | 397 |
| C-C | [CH3] + O=[C]OC1C=COC1 | 392 |
| C-H | CC(=O)O[C]1C=COC1 + [H] | 370 |
| C-O | CC([O])=O + [CH]1C=COC1 | 309 |